Electron affinities of radicals (calculated, gas phase, 298.15 K, ±0.5 kcal/mol):

radical,anion,electron affinity (kcal/mol)
COC1CC[N]S1,COC1CC[N-]S1,18.5
COC1CCSC([S])C1,COC1CCSC([S-])C1,55.7
COC1CCOC([O])C1,COC1CCOC([O-])C1,57.3
COC1CCOC2SCCCC12C(=O)c1nnccc1S([NH])(=O)=O,COC1CCOC2SCCCC12C(=O)c1nnccc1S([NH-])(=O)=O,91.7